Calculated bond dissociation enthalpy by substituent (isolated molecules, 298.15 K, ±0.6 kcal/mol)

| substituent | molecule | product | bond dissociation enthalpy (kcal/mol) |
| --- | --- | --- | --- |
| H | O=C(C[N+](=O)[O-])c1ccccc1 | O=C(C[N+](=O)[O-])c1[c]cccc1 + [H] | 111.7 |
| ethyl | CCc1cccc(C(=O)C[N+](=O)[O-])c1 | CCc1cc[c]c(C(=O)C[N+](=O)[O-])c1 + [H] | 112.0 |
| methyl | Cc1cccc(C(=O)C[N+](=O)[O-])c1 | Cc1cc[c]c(C(=O)C[N+](=O)[O-])c1 + [H] | 112.0 |
| aminomethyl | NCc1cccc(C(=O)C[N+](=O)[O-])c1 | NCc1cc[c]c(C(=O)C[N+](=O)[O-])c1 + [H] | 112.2 |
| hydroxymethyl | O=C(C[N+](=O)[O-])c1cccc(CO)c1 | O=C(C[N+](=O)[O-])c1[c]ccc(CO)c1 + [H] | 112.2 |
| formyl | O=Cc1cccc(C(=O)C[N+](=O)[O-])c1 | O=Cc1cc[c]c(C(=O)C[N+](=O)[O-])c1 + [H] | 112.4 |
| methoxycarbonyl | COC(=O)c1cccc(C(=O)C[N+](=O)[O-])c1 | COC(=O)c1cc[c]c(C(=O)C[N+](=O)[O-])c1 + [H] | 112.6 |
| trifluoromethyl | O=C(C[N+](=O)[O-])c1cccc(C(F)(F)F)c1 | O=C(C[N+](=O)[O-])c1[c]ccc(C(F)(F)F)c1 + [H] | 112.6 |
| acetoxy | CC(=O)Oc1cccc(C(=O)C[N+](=O)[O-])c1 | CC(=O)Oc1cc[c]c(C(=O)C[N+](=O)[O-])c1 + [H] | 112.6 |
| cyano | N#Cc1cccc(C(=O)C[N+](=O)[O-])c1 | N#Cc1cc[c]c(C(=O)C[N+](=O)[O-])c1 + [H] | 112.7 |
| amino | Nc1cccc(C(=O)C[N+](=O)[O-])c1 | Nc1cc[c]c(C(=O)C[N+](=O)[O-])c1 + [H] | 112.8 |
| nitro | O=C(C[N+](=O)[O-])c1cccc([N+](=O)[O-])c1 | O=C(C[N+](=O)[O-])c1[c]ccc([N+](=O)[O-])c1 + [H] | 113.3 |